Computed reaction enthalpies from bond strengths (gas phase, 298.15 K, bond dissociation enthalpies in kcal/mol, from a machine-learned potential, ±0.5 kcal/mol)

N#Cn1nnnc1Cl + C → Cc1nnnn1C#N + Cl; broken C-Cl in N#Cn1nnnc1Cl 100.7, C-H in C 104.7; formed C-C in Cc1nnnn1C#N 119.1, Cl-H in Cl 103.0; ΔH 205.4 - 222.1 = -16.7 kcal/mol